Mushroom cut from germanium, Ge36H44, heated, 1.5 ps at each temperature, computed

temperature (K),bonds left from before heating,pieces,outcome
300,100%,1,holds its shape
700,100%,1,holds its shape
1100,100%,1,holds its shape
1600,100%,1,holds its shape
2200,98%,2,loses a piece

Pieces at the end of 2200 K: Ge36H42 and H2